Distorted molecules, calculated forces (eV/Å, ±0.009) and positions (Å). Atoms in the order of the SMILES, hydrogens last

C#CCC(=C)CO/C=C\O

Energy above the relaxed shape: 0.590 eV

{"atoms": ["C", "C", "C", "C", "C", "C", "O", "C", "C", "O", "H", "H", "H", "H", "H", "H", "H", "H", "H", "H"],
 "forces": [[-0.582, -0.828, 1.206], [0.202, 0.254, -0.342], [-2.054, 1.443, 0.087], [1.594, -1.91, 0.388], [-0.95, 0.087, 1.017], [-0.555, -0.698, -0.792], [1.036, 0.675, 0.792], [7.107, 3.265, 0.459], [-4.966, -3.814, -2.028], [-0.485, 1.303, 1.989], [0.465, 0.628, -0.914], [0.468, -0.527, -0.508], [0.767, 0.045, 0.013], [0.188, 0.019, -0.192], [-0.243, 0.381, -0.304], [-0.508, 0.756, -0.181], [-0.274, -0.241, -0.196], [-1.005, -0.298, 0.22], [0.181, 0.15, -0.089], [-0.39, -0.689, -0.627]],
 "positions": [[1.372, 2.926, -2.231], [0.883, 2.305, -1.317], [0.3, 1.554, -0.215], [1.037, 0.371, 0.211], [2.172, -0.08, -0.381], [0.448, -0.382, 1.397], [-0.971, -0.708, 1.147], [-1.245, -1.599, 0.115], [-2.381, -2.104, 0.098], [-3.375, -1.924, 0.957], [1.831, 3.454, -2.991], [0.095, 2.25, 0.642], [-0.748, 1.261, -0.486], [2.606, 0.47, -1.195], [2.677, -0.969, 0.012], [1.027, -1.32, 1.597], [0.465, 0.253, 2.291], [-0.394, -1.716, -0.58], [-2.669, -2.818, -0.665], [-3.06, -1.276, 1.63]]}

Bond to hydrogen, length, relaxed length, force on H away from its neighbour:
C1–H11 1.033 1.062 1.200
C3–H12 1.123 1.094 -0.800
C3–H13 1.121 1.092 -0.732
C5–H14 1.074 1.080 0.231
C5–H15 1.095 1.082 -0.530
C6–H16 1.120 1.092 -0.928
C6–H17 1.097 1.089 -0.304
C8–H18 1.105 1.080 -0.881
C9–H19 1.084 1.077 -0.084
O10–H20 0.986 0.964 -1.005

C=CC/C=N/CO

Energy above the relaxed shape: 9.752 eV

{"atoms": ["C", "C", "C", "C", "N", "C", "O", "H", "H", "H", "H", "H", "H", "H", "H", "H"],
 "forces": [[2.887, -3.908, 4.936], [-3.642, 3.014, -3.98], [3.829, -1.698, 15.745], [-3.752, 6.142, -6.834], [4.634, -4.245, 3.121], [-22.662, -16.141, 10.47], [19.438, 11.989, -25.321], [1.908, 0.264, -1.53], [-4.085, 1.113, -0.214], [1.012, 0.181, -0.327], [1.613, 0.059, -2.047], [-3.461, -1.634, -11.208], [0.996, 0.114, 1.573], [4.56, 3.098, 14.261], [-2.555, 1.819, 0.227], [-0.721, -0.165, 1.128]],
 "positions": [[1.318, -2.683, 1.085], [0.958, -1.823, 0.228], [-0.515, -1.165, -0.063], [-0.373, 0.183, 0.382], [-0.961, 1.131, -0.563], [-0.563, 2.661, -0.493], [-0.01, 3.054, -1.307], [0.538, -3.0, 1.902], [2.556, -3.075, 1.173], [1.562, -1.474, -0.574], [-1.3, -1.586, 0.761], [-0.76, -1.323, -0.905], [0.048, 0.567, 1.25], [-0.371, 2.833, 0.331], [-1.613, 2.786, -0.517], [-0.079, 2.851, -2.256]]}

Bond to hydrogen, length, relaxed length, force on H away from its neighbour:
C1–H8 1.173 1.082 -2.405
C1–H9 1.302 1.080 -4.235
C2–H10 1.063 1.084 0.881
C3–H11 1.213 1.092 -2.454
C3–H12 0.891 1.091 11.833
C4–H13 1.038 1.096 1.761
C6–H14 0.863 1.092 15.242
C6–H15 1.058 1.093 2.746
O7–H16 0.973 0.961 -1.015

C[S@@](=O)[C@H]1O[C@H]1c1cccs1

Energy above the relaxed shape: 9.037 eV

{"atoms": ["C", "S", "O", "C", "O", "C", "C", "C", "C", "C", "S", "H", "H", "H", "H", "H", "H", "H", "H"],
 "forces": [[1.561, -4.69, 7.957], [0.6, 1.036, -2.763], [0.876, -0.907, 0.363], [1.399, -5.764, 6.97], [-1.799, 0.313, 1.572], [5.005, 5.528, 2.439], [0.172, 0.067, -1.464], [-2.665, -4.531, -8.857], [7.041, -4.05, 6.825], [17.934, -14.144, 8.189], [-21.188, 18.249, -8.324], [-2.217, 1.294, -8.699], [0.99, 3.024, 0.372], [-1.139, 0.811, 1.535], [-5.524, 0.071, -8.211], [0.863, -0.588, 0.672], [-0.836, 3.116, 2.643], [-1.515, 1.371, -1.319], [0.438, -0.208, 0.103]],
 "positions": [[-2.746, -1.347, -0.873], [-1.023, -1.277, -0.547], [-0.487, -2.069, -1.685], [-0.808, 0.488, -1.344], [-1.392, 1.41, -0.373], [-0.064, 1.37, -0.659], [0.873, 0.988, 0.511], [1.808, -0.03, 0.511], [2.649, 0.011, 1.458], [2.354, 0.996, 2.395], [1.4, 1.789, 1.913], [-3.122, -1.287, -1.716], [-3.088, -2.526, -0.674], [-3.211, -0.653, -0.253], [-1.514, 0.485, -1.927], [0.149, 2.289, -1.253], [1.952, -0.97, -0.387], [3.428, -0.784, 1.808], [2.8, 1.167, 3.352]]}

Bond to hydrogen, length, relaxed length, force on H away from its neighbour:
C1–H12 0.925 1.088 8.913
C1–H13 1.244 1.087 -3.080
C1–H14 1.040 1.089 1.965
C4–H15 0.916 1.087 9.487
C6–H16 1.115 1.085 -0.678
C8–H17 1.308 1.080 -4.146
C9–H18 1.167 1.078 -2.341
C10–H19 1.070 1.077 0.242

C[C@@H](CC=O)c1ccco1

Energy above the relaxed shape: 0.598 eV

{"atoms": ["C", "C", "C", "C", "O", "C", "C", "C", "C", "O", "H", "H", "H", "H", "H", "H", "H", "H", "H", "H"],
 "forces": [[0.642, -1.319, 2.162], [-0.962, -1.319, -1.043], [-0.302, 2.108, 0.581], [-0.795, -2.766, -0.418], [1.06, 1.875, 0.929], [-0.413, 1.822, 0.284], [0.176, -0.877, 0.274], [3.044, -0.8, -1.612], [-6.542, 0.589, 3.075], [2.013, -0.881, -0.896], [-0.644, 0.421, -1.032], [0.214, 1.255, -0.401], [0.164, -0.319, -0.486], [0.052, 0.476, 0.537], [0.497, -0.771, -1.076], [-0.228, -0.081, 0.32], [-0.128, -0.019, -0.185], [0.018, 0.097, -0.013], [-0.046, 0.153, 0.138], [2.18, 0.354, -1.137]],
 "positions": [[1.438, 1.114, -0.664], [0.148, 0.764, 0.056], [-1.04, 0.849, -0.918], [-1.403, 2.307, -1.308], [-0.916, 3.276, -0.848], [0.151, -0.641, 0.603], [1.08, -1.602, 0.604], [0.527, -2.692, 1.398], [-0.641, -2.284, 1.751], [-0.971, -0.997, 1.352], [2.274, 0.984, 0.086], [1.37, 2.098, -1.025], [1.597, 0.426, -1.471], [-0.058, 1.444, 0.857], [-0.881, 0.344, -1.833], [-1.949, 0.415, -0.52], [-2.209, 2.384, -2.056], [2.037, -1.586, 0.116], [0.958, -3.67, 1.544], [-1.546, -2.699, 2.351]]}

Bond to hydrogen, length, relaxed length, force on H away from its neighbour:
C1–H11 1.131 1.088 -1.209
C1–H12 1.050 1.087 1.300
C1–H13 1.072 1.091 0.595
C2–H14 1.071 1.092 0.694
C3–H15 1.057 1.096 1.374
C3–H16 1.083 1.095 0.341
C4–H17 1.102 1.106 0.218
C7–H18 1.074 1.075 0.023
C8–H19 1.079 1.075 -0.138
C9–H20 1.162 1.073 -2.410

C=C[C@@H](N/C=C/CC(=O)O)c1ccccc1

Energy above the relaxed shape: 5.500 eV

{"atoms": ["C", "C", "C", "N", "C", "C", "C", "C", "O", "O", "C", "C", "C", "C", "C", "C", "H", "H", "H", "H", "H", "H", "H", "H", "H", "H", "H", "H", "H", "H", "H"],
 "forces": [[-0.75, -2.438, -0.393], [-0.17, -1.342, -5.516], [-0.761, -1.532, -1.011], [2.577, -1.253, 4.467], [-2.148, 4.995, 0.152], [5.819, -2.612, 3.196], [-7.813, 1.339, -4.489], [2.853, -1.887, -6.019], [-0.836, 2.061, 6.041], [9.154, -5.01, -6.12], [3.939, -2.243, 0.195], [-9.355, -0.139, 9.378], [0.526, 0.926, -4.189], [6.744, -4.021, 2.108], [-4.971, 4.624, 0.008], [-3.39, -1.228, 0.459], [0.687, 1.181, 0.216], [-0.062, 1.305, 2.352], [0.951, 2.13, 2.319], [-0.057, -0.647, -0.305], [0.036, 1.565, -0.859], [-0.614, -1.172, -0.908], [-0.194, -0.899, -0.145], [0.365, -0.115, 0.075], [0.932, -0.245, 0.667], [-9.444, 4.713, 6.314], [5.389, 2.427, -8.918], [0.081, -0.072, 0.862], [-1.062, 0.102, 0.399], [-0.106, -0.567, -0.563], [1.68, 0.057, 0.228]],
 "positions": [[1.996, 1.351, -1.364], [1.57, 1.213, -0.069], [0.571, 0.204, 0.306], [0.147, -0.732, -0.922], [-0.913, -0.434, -1.665], [-1.489, 0.852, -1.713], [-2.448, 1.171, -2.598], [-3.762, 1.825, -1.908], [-3.68, 2.226, -0.846], [-4.768, 2.08, -2.785], [1.134, -0.666, 1.391], [2.619, -1.359, 1.284], [3.002, -2.082, 2.384], [2.112, -2.301, 3.409], [0.909, -1.93, 3.533], [0.475, -0.95, 2.535], [2.714, 2.043, -1.699], [1.768, 0.613, -2.255], [1.799, 1.908, 0.622], [-0.296, 0.764, 0.71], [0.139, -1.714, -0.527], [-1.3, -1.198, -2.258], [-1.036, 1.697, -1.156], [-2.885, 0.31, -3.129], [-2.369, 1.899, -3.445], [-5.395, 2.382, -2.352], [2.993, -1.092, 0.506], [3.95, -2.586, 2.243], [2.671, -2.907, 4.14], [0.383, -1.947, 4.49], [-0.634, -0.665, 2.565]]}

Bond to hydrogen, length, relaxed length, force on H away from its neighbour:
C1–H17 1.052 1.081 1.177
C1–H18 1.179 1.081 -2.582
C2–H19 1.006 1.085 3.279
C3–H20 1.108 1.099 -0.393
N4–H21 1.058 1.006 -1.773
C5–H22 1.042 1.084 1.605
C6–H23 1.109 1.080 -0.837
C7–H24 1.102 1.091 -0.091
C7–H25 1.120 1.093 -0.598
O10–H26 0.820 0.965 12.296
C12–H27 0.904 1.082 10.626
C13–H28 1.083 1.080 -0.008
C14–H29 1.102 1.080 -0.330
C15–H30 1.092 1.080 -0.433
C16–H31 1.145 1.082 -1.606

NC/C=C/[C@@H](O)OC(F)(F)F

Energy above the relaxed shape: 5.838 eV

{"atoms": ["N", "C", "C", "C", "C", "O", "O", "C", "F", "F", "F", "H", "H", "H", "H", "H", "H", "H", "H"],
 "forces": [[-4.93, -3.905, 2.277], [-0.131, 11.645, 12.001], [0.658, 1.78, -3.813], [4.77, -1.58, 7.496], [-2.409, 1.601, -7.798], [2.435, 0.476, -0.387], [2.299, -7.349, -0.007], [8.667, 4.45, 3.941], [-8.235, -0.907, 0.766], [-0.69, -2.06, -2.306], [0.308, 0.421, -0.932], [3.568, 1.715, -4.619], [-1.249, 0.336, 0.853], [-0.463, -0.751, 0.379], [3.566, -9.152, -10.876], [-2.353, -0.164, -0.748], [-3.2, 0.335, -1.927], [-0.842, 3.765, 4.118], [-1.768, -0.658, 1.578]],
 "positions": [[2.175, 1.539, -1.653], [0.767, 1.096, -2.367], [-0.191, 0.541, -1.378], [0.055, 0.164, -0.209], [-0.889, -0.356, 0.879], [-2.155, -0.521, 0.169], [-0.337, -1.444, 1.278], [-0.674, -2.148, 2.326], [-1.747, -2.001, 2.825], [-0.055, -3.243, 2.579], [0.06, -1.377, 3.49], [2.769, 1.904, -2.243], [2.139, 2.269, -0.979], [0.419, 2.057, -2.811], [0.962, 0.573, -3.029], [-1.164, 0.555, -1.7], [1.214, 0.129, 0.306], [-0.971, 0.275, 1.614], [-2.79, -0.823, 0.763]]}

Bond to hydrogen, length, relaxed length, force on H away from its neighbour:
N1–H12 0.913 1.009 5.990
N1–H13 0.994 1.012 0.870
C2–H14 1.114 1.097 -0.654
C2–H15 0.866 1.093 14.646
C3–H16 1.025 1.083 2.466
C4–H17 1.269 1.082 -3.715
C5–H18 0.972 1.093 5.628
O6–H19 0.920 0.959 2.454

C/C(C#N)=C/B(O)O

Energy above the relaxed shape: 5.905 eV

{"atoms": ["C", "C", "C", "N", "C", "B", "O", "O", "H", "H", "H", "H", "H", "H"],
 "forces": [[-4.637, 0.74, -13.714], [5.731, -6.139, -0.57], [-0.599, 13.801, 8.689], [0.046, -8.641, -6.498], [-5.035, -1.504, -4.343], [2.403, -11.703, -3.145], [0.697, 5.357, 1.38], [-4.066, 7.771, 2.27], [3.123, -0.134, 12.026], [0.092, 2.426, 1.425], [-0.36, -1.511, -0.15], [0.209, 2.368, 2.793], [0.558, -2.153, -0.452], [1.84, -0.677, 0.289]],
 "positions": [[2.355, -0.607, 0.424], [0.809, 0.081, 0.263], [0.854, 1.343, 0.581], [0.872, 2.46, 1.346], [-0.118, -0.692, -0.207], [-1.643, -0.017, -0.422], [-2.601, -1.14, -1.01], [-2.013, 1.047, 0.029], [2.612, -0.544, 1.271], [2.378, -1.651, -0.136], [2.98, 0.218, -0.05], [-0.008, -1.69, -0.925], [-3.362, -0.477, -1.021], [-2.947, 1.389, -0.086]]}

Bond to hydrogen, length, relaxed length, force on H away from its neighbour:
C1–H9 0.887 1.089 12.374
C1–H10 1.185 1.086 -2.809
C1–H11 1.138 1.090 -1.230
C5–H12 1.234 1.085 -3.521
O7–H13 1.009 0.957 -1.830
O8–H14 1.001 0.956 -1.981

[N-]=[N+]=Cc1ncccc1C(=O)O

Energy above the relaxed shape: 11.955 eV

{"atoms": ["N", "N", "C", "C", "N", "C", "C", "C", "C", "C", "O", "O", "H", "H", "H", "H", "H"],
 "forces": [[-3.911, -1.717, -2.606], [8.425, 6.858, 6.189], [-6.42, -2.59, -0.136], [0.019, -3.281, -1.169], [41.809, 7.37, -13.15], [-30.29, 0.664, 15.44], [-9.935, -13.043, -9.442], [11.469, 14.819, 9.837], [-2.751, 8.998, 7.166], [0.299, -6.939, -2.137], [4.357, 1.514, -2.558], [-2.81, 1.505, 0.696], [0.293, -1.062, -1.231], [-1.139, -0.755, 0.013], [1.059, 1.24, 0.393], [-11.619, -12.47, -5.489], [1.144, -1.112, -1.818]],
 "positions": [[3.21, 2.325, 1.001], [2.416, 1.675, 0.381], [1.975, 0.72, -0.228], [0.568, 0.482, 0.244], [-0.04, 1.188, 1.449], [-1.013, 0.941, 1.641], [-1.856, 0.181, 1.203], [-1.499, -0.734, -0.012], [-0.15, -0.703, -0.424], [0.208, -1.204, -1.59], [1.3, -1.383, -1.973], [-0.675, -2.208, -1.899], [2.577, 0.282, -0.952], [-1.335, 1.611, 2.511], [-2.881, -0.131, 1.509], [-2.029, -1.337, -0.257], [-0.357, -2.712, -2.601]]}

Bond to hydrogen, length, relaxed length, force on H away from its neighbour:
C3–H13 1.038 1.072 1.476
C6–H14 1.144 1.082 -0.112
C7–H15 1.114 1.078 -1.213
C8–H16 0.839 1.079 17.897
O12–H17 0.921 0.964 2.390